## Calculated reaction enthalpies from bond strengths (isolated molecules, 298.15 K, bond dissociation enthalpies in kcal/mol, from a machine-learned potential, ±0.5 kcal/mol)

CSC1CCCC1C(N)=O + F -> NF + CSC1CCCC1C=O
Broken: N-C in CSC1CCCC1C(N)=O 99.8, F-H in F 136.3
Formed: N-F in NF 69.7, C-H in CSC1CCCC1C=O 89.2
ΔH = 236.1 - 158.9 = 77.2 kcal/mol

CSC1CCCC1C1CC1 + BrBr -> CSC1CCCC1Br + BrC1CC1
Broken: C-C in CSC1CCCC1C1CC1 95.7, Br-Br in BrBr 46.0
Formed: C-Br in CSC1CCCC1Br 69.5, C-Br in BrC1CC1 77.5
ΔH = 141.7 - 147.0 = -5.3 kcal/mol

CSC1CCCC1C=O + N -> NC=O + CSC1CCCC1
Broken: C-C in CSC1CCCC1C=O 80.7, N-H in N 107.2
Formed: C-N in NC=O 99.4, C-H in CSC1CCCC1 96.1
ΔH = 187.9 - 195.5 = -7.6 kcal/mol